**Bond lengths and angles of CCc1c(CNC2CCOCC2)ccnc1O, computed (isolated molecules, atoms numbered as in the SMILES, hydrogens last)**

bond     length (Å)
C1-C2    1.529
C2-C3    1.504
C3:C4    1.393
C4-C5    1.513
C5-N6    1.463
N6-C7    1.459
C7-C8    1.522
C8-C9    1.519
C9-O10   1.415
O10-C11  1.415
C11-C12  1.520
C4:C13   1.400
C13:C14  1.380
C14:N15  1.339
N15:C16  1.320
C16-O17  1.354
C16:C3   1.404
C12-C7   1.523

angle      value (degrees)
C1-C2-C3   111.6
C2-C3-C4   124.2
C2-C3-C16  119.4
C4-C3-C16  116.3
C3-C4-C5   121.6
C3-C4-C13  118.6
C5-C4-C13  119.7
C4-C5-N6   114.9
C5-N6-C7   115.5
N6-C7-C8   109.1
N6-C7-C12  111.5
C8-C7-C12  108.6
C7-C8-C9   110.4
C8-C9-O10  111.5